**Computed isomers (gas phase, 298.15 K, ±1.2 kJ/mol)**

**C10H11N3O2**

| isomer | enthalpy above the lowest of these (kJ/mol) |
| --- | --- |
| NC/N=C/C=C/c1ccc([N+](=O)[O-])cc1 | 0.0 |
| NC/N=C/C=C\c1ccc([N+](=O)[O-])cc1 | 13.1 |
| NC/N=C\C=C\c1ccc([N+](=O)[O-])cc1 | 14.9 |
| NC/N=C\C=C/c1ccc([N+](=O)[O-])cc1 | 27.5 |

**C15H13ClO**

| isomer | enthalpy above the lowest of these (kJ/mol) |
| --- | --- |
| Clc1ccc([C@@H]2C[C@H]2Oc2ccccc2)cc1 | 0.0 |
| Clc1ccc([C@@H]2C[C@@H]2Oc2ccccc2)cc1 | 3.7 |

**C10H15N5O5S4**

| isomer | enthalpy above the lowest of these (kJ/mol) |
| --- | --- |
| NS(=O)(=O)/C(CSc1nnsc1S)=N/OCO[C@@H]1CNC[C@H]1C=O | 0.0 |
| NS(=O)(=O)/C(CSc1nnsc1S)=N\OCO[C@@H]1CNC[C@H]1C=O | 4.5 |
| NS(=O)(=O)/C(CSc1nnsc1S)=N/OCO[C@@H]1CNC[C@@H]1C=O | 11.9 |
| NS(=O)(=O)/C(CSc1nnsc1S)=N\OCO[C@@H]1CNC[C@@H]1C=O | 23.5 |

**C11H20N6O5**

| isomer | enthalpy above the lowest of these (kJ/mol) |
| --- | --- |
| C=CC(=O)[C@@]1(OC(N)=O)[C@](N)(NC)[C@]1(NC(C)=O)OCNN | 0.0 |
| C=CC(=O)[C@@]1(OC(N)=O)[C@](N)(NC)[C@@]1(NC(C)=O)OCNN | 3.0 |
| C=CC(=O)[C@@]1(OC(N)=O)[C@@](N)(NC)[C@]1(NC(C)=O)OCNN | 3.6 |
| C=CC(=O)[C@@]1(OC(N)=O)[C@@](N)(NC)[C@@]1(NC(C)=O)OCNN | 12.0 |